Conformers (computed, gas phase, atoms numbered as in the SMILES, hydrogens last, from a machine-learned potential, ±0.1 kcal/mol):

**C[S@](=O)[C@@H](N)C(=O)NCc1ccc([N+](=O)[O-])cc1**

conformer	shape	relative energy (kcal/mol)
1	C1-S2-C4-N5 -68°; S2-C4-N5-H23 132°; S2-C4-C6-O7 -130°; C4-C6-N8-C9 -178°; C6-N8-C9-C10 -91°; hydrogen bond N5-H···O7 2.11 Å; hydrogen bond N8-H···O3 1.91 Å	0.00
2	C1-S2-C4-N5 -69°; S2-C4-N5-H23 132°; S2-C4-C6-O7 -127°; C4-C6-N8-C9 -175°; C6-N8-C9-C10 -94°; hydrogen bond N5-H···O7 2.10 Å; hydrogen bond N8-H···O3 1.94 Å	0.06
3	C1-S2-C4-N5 -73°; S2-C4-N5-H23 92°; S2-C4-C6-O7 -112°; C4-C6-N8-C9 -166°; C6-N8-C9-C10 72°; hydrogen bond N8-H···O3 2.04 Å	0.32
4	C1-S2-C4-N5 -74°; S2-C4-N5-H23 -36°; S2-C4-C6-O7 -114°; C4-C6-N8-C9 -168°; C6-N8-C9-C10 73°; hydrogen bond N8-H···O3 2.03 Å	0.32

**CC[C@H]1CCN(C(C)(C)C)C1**

conformer	shape	relative energy (kcal/mol)
1	C1-C2-C3-C4 64°; C5-N6-C7-C8 64°	0.00
2	C1-C2-C3-C4 171°; C5-N6-C7-C8 61°	0.08
3	C1-C2-C3-C4 179°; C5-N6-C7-C8 -54°	0.14
4	C1-C2-C3-C4 64°; C5-N6-C7-C8 -172°	0.17
5	C1-C2-C3-C4 -64°; C5-N6-C7-C8 60°	0.83

**COc1ccc(/C=C/C(F)F)cc1**

conformer	shape	relative energy (kcal/mol)
1	C1-O2-C3-C4 0°; C5-C6-C7-C8 -178°; C7-C8-C9-F10 121°	0.00
2	C1-O2-C3-C4 180°; C5-C6-C7-C8 -178°; C7-C8-C9-F10 -122°	0.17
3	C1-O2-C3-C4 1°; C5-C6-C7-C8 -5°; C7-C8-C9-F10 8°	1.05

**CC(=O)N/C=N\C(=O)CB(O)O**

conformer	shape	relative energy (kcal/mol)
1	C1-C2-N4-C5 -178°; C2-N4-C5-N6 -178°; C5-N6-C7-O8 -8°; N6-C7-C9-B10 51°; C7-C9-B10-O11 -37°; hydrogen bond N4-H···O8 1.85 Å; hydrogen bond O11-H···N6 1.95 Å	0.00
2	C1-C2-N4-C5 180°; C2-N4-C5-N6 179°; C5-N6-C7-O8 6°; N6-C7-C9-B10 -54°; C7-C9-B10-O11 -143°; hydrogen bond N4-H···O8 1.86 Å; hydrogen bond O12-H···N6 1.96 Å	2.59
3	C1-C2-N4-C5 -179°; C2-N4-C5-N6 -178°; C5-N6-C7-O8 -9°; N6-C7-C9-B10 -75°; C7-C9-B10-O11 162°; hydrogen bond N4-H···O8 1.86 Å	4.96
4	C1-C2-N4-C5 -180°; C2-N4-C5-N6 -178°; C5-N6-C7-O8 -7°; N6-C7-C9-B10 -73°; C7-C9-B10-O11 -23°; hydrogen bond N4-H···O8 1.85 Å	7.33

**ONc1c[nH]c(Oc2cncnc2)c1**

conformer	shape	relative energy (kcal/mol)
1	H15-O1-N2-C3 -123°; O1-N2-C3-C4 15°; N5-C6-O7-C8 -89°; C6-O7-C8-C9 0°	0.00
2	H15-O1-N2-C3 127°; O1-N2-C3-C4 112°; N5-C6-O7-C8 -89°; C6-O7-C8-C9 -179°	0.45
3	H15-O1-N2-C3 -126°; O1-N2-C3-C4 -111°; N5-C6-O7-C8 -91°; C6-O7-C8-C9 -177°	0.58

**C[C@H](O)[C@H](O)CC(=O)O**

conformer	shape	relative energy (kcal/mol)
1	C1-C2-O3-H14 -78°; C1-C2-C4-O5 64°; C2-C4-O5-H16 171°; C2-C4-C6-C7 -176°; C4-C6-C7-O8 -14°; hydrogen bond O3-H···O5 2.23 Å; hydrogen bond O5-H···O8 2.12 Å	0.00
2	C1-C2-O3-H14 48°; C1-C2-C4-O5 -61°; C2-C4-O5-H16 178°; C2-C4-C6-C7 180°; C4-C6-C7-O8 -11°; hydrogen bond O5-H···O8 2.07 Å	0.32
3	C1-C2-O3-H14 47°; C1-C2-C4-O5 -63°; C2-C4-O5-H16 -72°; C2-C4-C6-C7 65°; C4-C6-C7-O8 20°; hydrogen bond O5-H···O8 2.04 Å	0.91
4	C1-C2-O3-H14 162°; C1-C2-C4-O5 63°; C2-C4-O5-H16 43°; C2-C4-C6-C7 -67°; C4-C6-C7-O8 -7°; hydrogen bond O5-H···O3 2.21 Å	2.16
5	C1-C2-O3-H14 53°; C1-C2-C4-O5 64°; C2-C4-O5-H16 48°; C2-C4-C6-C7 -66°; C4-C6-C7-O8 -3°; hydrogen bond O5-H···O3 2.17 Å	2.27